Distorted molecules: calculated positions (Å) and forces (kJ/mol/Å, ±0.9); atoms in the order of the SMILES, hydrogens last

**O/C=C/C=C/C=C\c1ccc(C(F)(F)F)cc1**

Energy above the relaxed shape: 567.8 kJ/mol

atom x y z Fx Fy Fz
O1 -2.557 5.217 2.700 -4.2 -336.4 -208.0
C2 -1.274 4.578 2.158 -576.6 -20.4 159.6
C3 -1.151 3.323 1.660 -27.0 216.1 6.2
C4 0.207 3.047 1.416 40.7 -680.6 -416.9
C5 0.530 1.818 0.648 -264.1 66.2 151.6
C6 1.848 1.276 0.399 -153.7 293.2 56.0
C7 2.181 0.222 -0.301 325.9 -42.2 -24.5
C8 1.245 -0.791 -0.605 159.2 -312.3 -412.5
C9 1.578 -1.526 -1.905 -1279.5 -451.0 998.1
C10 0.615 -2.666 -2.155 1043.2 400.4 -756.9
C11 -0.212 -3.077 -1.331 -677.0 -539.8 337.5
C12 -1.187 -4.240 -1.584 136.7 -126.3 -384.7
F13 -0.646 -5.129 -2.642 -94.8 184.8 213.0
F14 -1.460 -5.069 -0.596 -18.7 92.7 -16.7
F15 -2.304 -3.721 -2.155 47.9 -81.9 101.2
C16 -0.468 -2.464 -0.210 -188.9 421.1 877.7
C17 0.266 -1.275 0.255 -36.7 -296.0 -392.8
H18 -3.385 4.582 2.495 296.5 194.8 53.1
H19 -0.547 5.209 2.530 164.1 89.8 22.7
H20 -1.978 2.677 1.307 70.6 46.6 50.5
H21 1.018 3.669 1.529 127.5 152.9 92.7
H22 -0.348 1.128 0.259 150.1 170.5 100.5
H23 2.570 1.991 0.624 154.6 91.1 45.6
H24 3.335 0.134 -0.577 -265.7 -16.6 43.1
H25 2.233 -1.254 -2.452 792.8 312.6 -675.1
H26 0.907 -3.303 -3.024 -65.2 69.4 53.6
H27 -1.287 -2.800 0.658 205.6 42.4 -273.8
H28 0.158 -0.804 1.160 -63.1 58.9 199.5

Bond to hydrogen, length, relaxed length, force on H away from its neighbour:
O1–H18 1.063 0.962 -357.4
C2–H19 1.032 1.080 178.7
C3–H20 1.107 1.085 -96.0
C4–H21 1.028 1.087 203.2
C5–H22 1.182 1.083 -244.0
C6–H23 1.041 1.084 179.7
C7–H24 1.190 1.084 -266.5
C9–H25 0.896 1.082 1087.0
C10–H26 1.116 1.079 -98.4
C16–H27 1.240 1.081 -339.0
C17–H28 1.026 1.079 209.7

**CC[C@@H](O)/C=C\C(=O)CCl**

Energy above the relaxed shape: 56.3 kJ/mol

atom x y z Fx Fy Fz
C1 -0.268 0.752 3.239 -27.3 102.8 -66.3
C2 -0.985 0.985 1.862 4.8 -896.0 279.3
C3 -0.292 0.054 0.815 -13.5 106.7 -10.1
O4 -0.370 -1.315 1.180 -27.9 41.0 33.7
C5 -0.942 0.286 -0.528 7.8 -11.2 -11.2
C6 -0.440 -0.065 -1.721 -4.1 2.3 -3.6
C7 0.836 -0.776 -1.899 0.4 -2.3 -0.1
O8 1.401 -1.394 -1.013 1.0 -1.6 0.8
C9 1.440 -0.790 -3.289 0.4 0.5 0.4
Cl10 1.495 0.841 -3.999 0.3 0.3 -0.3
H11 -0.208 -0.288 3.552 -19.8 0.6 -36.2
H12 0.746 1.144 3.169 6.6 -1.2 12.8
H13 -0.793 1.314 4.009 6.9 0.1 11.0
H14 -2.007 0.500 1.985 80.9 100.7 -28.4
H15 -1.027 1.903 1.578 -20.5 555.1 -171.4
H16 0.760 0.356 0.752 2.0 -6.8 -5.7
H17 0.248 -1.770 0.596 2.4 9.2 -3.0
H18 -1.904 0.788 -0.518 -0.6 -0.9 -0.6
H19 -0.977 0.192 -2.625 0.7 0.4 -0.8
H20 0.832 -1.410 -3.946 0.0 -0.2 -0.3
H21 2.450 -1.180 -3.235 -0.5 0.5 0.0

Bond to hydrogen, length, relaxed length, force on H away from its neighbour:
C1–H11 1.088 1.088 -12.1
C1–H12 1.089 1.089 4.9
C1–H13 1.088 1.088 4.5
C2–H14 1.138 1.093 -118.6
C2–H15 0.962 1.093 581.3
C3–H16 1.096 1.096 0.4
O4–H17 0.964 0.964 -1.0
C5–H18 1.085 1.085 0.1
C6–H19 1.082 1.082 0.4
C9–H20 1.089 1.089 0.3
C9–H21 1.084 1.084 -0.6

**O=C1N[C@@H](CCO)[C@H]1[C@@H]1CO1**

Energy above the relaxed shape: 75.1 kJ/mol

atom x y z Fx Fy Fz
O1 0.621 -1.231 -2.688 0.4 1.3 2.8
C2 0.757 -0.705 -1.612 0.3 0.9 -3.2
N3 0.966 0.580 -1.218 -2.4 -4.2 0.4
C4 0.949 0.311 0.222 0.8 0.9 1.3
C5 -0.163 0.984 1.000 -3.0 3.7 -9.6
C6 0.042 2.485 1.114 132.6 -54.7 161.0
O7 0.216 3.145 -0.083 -571.4 22.8 -335.5
C8 0.771 -1.195 -0.148 -1.6 0.1 -1.0
C9 -0.462 -1.900 0.319 0.7 -0.8 2.1
C10 -1.242 -2.740 -0.590 -1.6 0.4 2.9
O11 -1.702 -1.434 -0.215 -0.5 -0.2 -0.8
H12 0.974 1.454 -1.717 2.3 1.0 -1.1
H13 1.913 0.523 0.690 -0.6 0.6 -0.3
H14 -1.123 0.769 0.530 -4.8 -2.4 -3.6
H15 -0.194 0.563 2.009 -2.5 2.7 1.1
H16 -0.715 2.921 1.768 -12.1 12.9 -13.8
H17 1.019 2.702 1.545 0.9 -39.0 80.3
H18 -0.851 3.079 -0.509 460.0 53.7 120.5
H19 1.653 -1.795 0.075 1.1 -0.2 0.2
H20 -0.505 -2.126 1.381 0.2 0.2 -1.2
H21 -0.920 -2.822 -1.619 0.4 -0.1 -2.4
H22 -1.825 -3.555 -0.183 0.6 0.2 -0.3

Bond to hydrogen, length, relaxed length, force on H away from its neighbour:
N3–H12 1.006 1.006 1.4
C4–H13 1.092 1.092 -0.5
C5–H14 1.090 1.090 6.3
C5–H15 1.094 1.094 0.0
C6–H16 1.091 1.091 5.3
C6–H17 1.090 1.090 24.8
O7–H18 1.151 0.960 -474.2
C8–H19 1.090 1.090 1.0
C9–H20 1.087 1.087 -1.2
C10–H21 1.081 1.081 2.4
C10–H22 1.082 1.082 -0.6

**N#CC/C(O)=C\S**

Energy above the relaxed shape: 48.2 kJ/mol

atom x y z Fx Fy Fz
N1 -2.856 1.481 -0.153 -272.8 281.4 48.9
C2 -2.042 0.725 -0.319 219.1 -300.0 -23.9
C3 -1.067 -0.353 -0.455 -46.5 -85.8 -95.1
C4 0.302 0.238 -0.395 79.7 -98.0 167.2
O5 0.644 1.058 -1.384 -311.8 -76.6 -168.3
C6 1.140 -0.063 0.602 208.8 101.2 28.9
S7 0.705 -0.967 2.064 -16.7 65.7 -42.1
H8 -1.257 -1.196 0.310 50.6 155.2 -111.1
H9 -1.192 -0.777 -1.488 0.3 22.6 85.3
H10 1.449 1.485 -1.312 232.3 91.6 73.0
H11 2.199 0.424 0.553 -187.8 -93.9 26.8
H12 1.638 -1.870 1.880 45.1 -63.6 10.3

Bond to hydrogen, length, relaxed length, force on H away from its neighbour:
C3–H8 1.154 1.087 -195.3
C3–H9 1.124 1.090 -87.0
O5–H10 0.914 0.961 253.1
C6–H11 1.167 1.083 -210.8
S7–H12 1.311 1.339 74.4